Computed heats of reaction (gas phase, 298.15 K, ±0.6 kcal/mol):

reaction                                                                  type                                              reaction enthalpy (kcal/mol)
CCCOCC(=O)OC + methane, C = ethane, CC + CCOCC(=O)OC                      exchange of groups with methane                   2.7
CCCOCC(=O)OC + chlorine, ClCl = CCCOCC(=O)OCCl + hydrogen chloride, Cl    chlorination of a saturated carbon                -26.5
CCCOCC(=O)OC + water, O = CCCOCC(=O)O + methanol, CO                      hydrolysis of the C(=O)-O bond                    5.0
CCCOCC(=O)OC + chlorine, ClCl = COC(=O)COCC(C)Cl + hydrogen chloride, Cl  chlorination of a saturated carbon                -30.5
CCCOCC(N)=O + methane, C = ethane, CC + CCOCC(N)=O                        exchange of groups with methane                   2.5
CCCOCC(N)=O + chlorine, ClCl = CCC(Cl)OCC(N)=O + hydrogen chloride, Cl    chlorination of a saturated carbon                -33.9
CCCOCC(N)=O + methane, C = CCCOCC + formamide, NC=O                       exchange of groups with methane                   8.5
CCCOCC(N)=O + water, O = CCCOCC(=O)O + ammonia, N                         hydrolysis of the C(=O)-N bond                    4.1
CCCOCC1CC1 + methane, C = methylcyclopropane, CC1CC1 + CCCOC              exchange of groups with methane                   5.6
CCCOCC1CC1 + hydrogen, [H][H] = CCCOCC(C)C                                opening of the three-membered ring with hydrogen  -38.4
CCCOCC1CC1 + chlorine, ClCl = CCCOC(Cl)C1CC1 + hydrogen chloride, Cl      chlorination of a saturated carbon                -35.1
CCCOCC1CC1 + methane, C = ethane, CC + CCOCC1CC1                          exchange of groups with methane                   2.6
CCCOCCC + chlorine, ClCl = CCCOCCCCl + hydrogen chloride, Cl              chlorination of a saturated carbon                -29.5
CCCOCCC + methane, C = propane, CCC + CCCOC                               exchange of groups with methane                   5.8
CCCOCCC + chlorine, ClCl = CCCOCC(C)Cl + hydrogen chloride, Cl            chlorination of a saturated carbon                -31.3
CCCOCCCO + methane, C = 1-propanol, CCCO + CCCOC                          exchange of groups with methane                   7.8
CCCOCCCO = C=CCOCCC + water, O                                            loss of water                                     11.7
CCCOCCCO = CCCOCCC=O + hydrogen, [H][H]                                   loss of hydrogen from the alcohol                 19.0
CCCOCCCO + chlorine, ClCl = CCCOCCC(O)Cl + hydrogen chloride, Cl          chlorination of a saturated carbon                -35.7
CCCOCCO = CCCOCC=O + hydrogen, [H][H]                                     loss of hydrogen from the alcohol                 20.4
CCCOCCO + chlorine, ClCl = CCCOC(Cl)CO + hydrogen chloride, Cl            chlorination of a saturated carbon                -34.5
CCCOCCO + methane, C = CCCOC + ethanol, CCO                               exchange of groups with methane                   6.7
CCCOCCO = C=COCCC + water, O                                              loss of water                                     5.6